**Computed enthalpies of isomers (gas phase, 298.15 K)**

C9H9BO3S (±3 kJ/mol):

| isomer | relative enthalpy (kJ/mol) |
| --- | --- |
| C=C/C=C(/C(=O)B(O)O)c1cccs1 | 42.8 |
| C=C/C=C(\B(O)O)C(=O)c1cccs1 | 0.0 |

C14H8N4 (±3 kJ/mol):

| isomer | relative enthalpy (kJ/mol) |
| --- | --- |
| C(#Cc1nccc2cnncc12)c1ccccn1 | 100.9 |
| C(#Cc1ccnc2cccnc12)c1ccnnc1 | 89.8 |
| C(#Cc1ncnc2cncnc12)c1ccccc1 | 0.0 |

C10H18OS (±0.9 kJ/mol):

| isomer | relative enthalpy (kJ/mol) |
| --- | --- |
| CC(C)(C)[C@H]1C[C@H](S)CCC1=O | 2.2 |
| CC(C)(C)[C@H]1C[C@@H](S)CCC1=O | 0.0 |

C4H5NO3 (±1.5 kJ/mol):

| isomer | relative enthalpy (kJ/mol) |
| --- | --- |
| O=CC1([N+](=O)[O-])CC1 | 310.2 |
| COc1cc(O)no1 | 131.1 |
| COc1coc(O)n1 | 36.2 |
| COc1nc(O)co1 | 30.4 |
| OCc1nc(O)co1 | 14.0 |
| OCc1coc(O)n1 | 0.0 |

C8H9FN6O (±3 kJ/mol):

| isomer | relative enthalpy (kJ/mol) |
| --- | --- |
| Cc1nc(F)c(N)nc1[C@H](C)c1nnon1 | 15.3 |
| CN(C)c1nc2ncc(F)nc2n1/C=N/O | 0.0 |

C11H12F3N3O4 (±1.3 kJ/mol):

| isomer | relative enthalpy (kJ/mol) |
| --- | --- |
| NC(=O)N(C(=O)c1cnoc1)[C@H]1CC[C@@H](OC(F)(F)F)C1 | 8.9 |
| NC(=O)N(C(=O)c1cnoc1)[C@H]1CC[C@H](OC(F)(F)F)C1 | 0.0 |